**Isomers of C8H18FN, computed (gas phase, 298.15 K, ±1.9 kJ/mol)**

isomer: relative enthalpy (kJ/mol)
CC(C)(C)C[C@H](CN)CF: 0
CN(C)[C@H](F)CC(C)(C)C: 6
CN(C)C[C@H](F)C(C)(C)C: 31